Molecules in contact, computed (isolated molecules, best geometry found, against the relaxed molecules far apart, machine-learned potential, ±0.1 kcal/mol)

pair: interaction energy (kcal/mol); closest contact
- COC1C=C1 with C=C: -2.6; O···H 2.63 Å
- c1ccccc1 with CC=O: -3.7; C···H 2.85 Å
- C=C=CCCF with C=O: -4.1; H···O 2.56 Å
- OCC([SiH3])CO with OC=O: -7.0; H···O 1.92 Å

17
COC1C=C1 and C=C, interaction energy -2.6 kcal/mol
C -2.1770 -0.1236 -1.0200
O -0.8460 -0.0302 -0.5575
C -0.2193 -1.2879 -0.5553
C 0.8154 -1.5406 0.4622
C -0.3127 -2.1650 0.6426
H -2.2173 -0.5568 -2.0239
H -2.5827 0.8834 -1.0508
H -2.7839 -0.7384 -0.3493
H -0.1524 -1.7061 -1.5579
H 1.8061 -1.2940 0.7940
H -0.9190 -2.8203 1.2392
C 1.8115 1.9633 0.0353
C 1.3912 1.8310 1.2916
H 1.2279 1.5669 -0.7836
H 2.7373 2.4699 -0.2001
H 1.9593 2.2236 2.1235
H 0.4613 1.3249 1.5100

19
c1ccccc1 and CC=O, interaction energy -3.7 kcal/mol
C 0.2403 0.8574 1.7267
C -0.9387 0.2012 1.3897
C -0.8916 -1.0852 0.8612
C 0.3347 -1.7119 0.6636
C 1.5149 -1.0532 0.9963
C 1.4675 0.2307 1.5299
H 0.2041 1.8569 2.1364
H -1.8912 0.6918 1.5294
H -1.8090 -1.5920 0.5970
H 0.3719 -2.7115 0.2538
H 2.4677 -1.5400 0.8439
H 2.3836 0.7421 1.7896
C 0.0329 1.1047 -1.9756
C -1.1905 0.2604 -2.1387
O -2.3227 0.6659 -2.0265
H 0.6486 1.0330 -2.8731
H 0.6227 0.7142 -1.1444
H -0.2400 2.1387 -1.7858
H -1.0052 -0.8034 -2.3734

17
C=C=CCCF and C=O, interaction energy -4.1 kcal/mol
C 0.5742 -0.7025 -2.8894
C 0.1820 -0.0242 -1.8420
C -0.2022 0.6567 -0.7943
C 0.7440 1.3794 0.1247
C 0.6001 0.9323 1.5610
F 0.9477 -0.4128 1.6760
H 0.6564 -0.2321 -3.8592
H 0.8236 -1.7518 -2.8122
H -1.2588 0.6934 -0.5492
H 0.5330 2.4522 0.0996
H 1.7723 1.2368 -0.2043
H 1.2634 1.4921 2.2182
H -0.4287 1.0287 1.9059
C -1.5444 -1.6990 1.3383
O -2.2469 -0.7325 1.5097
H -1.3695 -2.4310 2.1399
H -1.0461 -1.8857 0.3773